# Computed conformers (isolated molecules, atoms numbered as in the SMILES, hydrogens last, ±0.1 kcal/mol)

## NNc1cc([C@H](O)[C@H]2CCC[C@@](Cl)(C(=O)O)[C@H]2O)ncn1

{"conformer": "1", "shape": "H22-N1-N2-C3 77°; N1-N2-C3-C4 170°; C4-C5-C6-O7 -169°; C5-C6-O7-H27 -12°; C5-C6-C8-C9 59°; C6 on C8 equatorial; Cl13 on C12 axial; C14 on C12 equatorial; O18 on C17 axial; hydrogen bond O7-H···N19 1.93 Å; hydrogen bond O18-H···O7 1.88 Å", "energy_above_the_lowest_kcal_per_mol": 0.00}
{"conformer": "2", "shape": "H22-N1-N2-C3 -135°; N1-N2-C3-C4 13°; C4-C5-C6-O7 22°; C5-C6-O7-H27 69°; C5-C6-C8-C9 -166°; C6 on C8 equatorial; Cl13 on C12 axial; C14 on C12 equatorial; O18 on C17 axial; hydrogen bond O16-H···O18 1.66 Å; hydrogen bond O18-H···N19 1.88 Å", "energy_above_the_lowest_kcal_per_mol": 1.12}
{"conformer": "3", "shape": "H22-N1-N2-C3 -100°; N1-N2-C3-C4 -18°; C4-C5-C6-O7 4°; C5-C6-O7-H27 -169°; C5-C6-C8-C9 70°; C6 on C8 equatorial; Cl13 on C12 axial; C14 on C12 equatorial; O18 on C17 axial; hydrogen bond O7-H···O18 1.93 Å; hydrogen bond O18-H···O15 1.86 Å", "energy_above_the_lowest_kcal_per_mol": 1.25}
{"conformer": "4", "shape": "H22-N1-N2-C3 -135°; N1-N2-C3-C4 16°; C4-C5-C6-O7 -3°; C5-C6-O7-H27 -63°; C5-C6-C8-C9 65°; C6 on C8 equatorial; Cl13 on C12 axial; C14 on C12 equatorial; O18 on C17 axial; hydrogen bond O18-H···O7 1.95 Å", "energy_above_the_lowest_kcal_per_mol": 3.12}
{"conformer": "5", "shape": "H22-N1-N2-C3 -104°; N1-N2-C3-C4 -14°; C4-C5-C6-O7 -175°; C5-C6-O7-H27 -4°; C5-C6-C8-C9 63°; hydrogen bond O7-H···N19 1.91 Å; hydrogen bond O18-H···O7 1.83 Å", "energy_above_the_lowest_kcal_per_mol": 7.61}

## NNc1cc(/C=N/O)ccc1CCl

{"conformer": "1", "shape": "H14-N1-N2-C3 79°; N1-N2-C3-C4 -14°; C4-C5-C6-N7 -1°; C6-N7-O8-H19 180°; C10-C11-C12-Cl13 109°", "energy_above_the_lowest_kcal_per_mol": 0.00}
{"conformer": "2", "shape": "H14-N1-N2-C3 39°; N1-N2-C3-C4 15°; C4-C5-C6-N7 -179°; C6-N7-O8-H19 -180°; C10-C11-C12-Cl13 -110°", "energy_above_the_lowest_kcal_per_mol": 0.66}
{"conformer": "3", "shape": "H14-N1-N2-C3 -93°; N1-N2-C3-C4 -13°; C4-C5-C6-N7 180°; C6-N7-O8-H19 180°; C10-C11-C12-Cl13 110°", "energy_above_the_lowest_kcal_per_mol": 0.67}
{"conformer": "4", "shape": "H14-N1-N2-C3 -92°; N1-N2-C3-C4 -11°; C4-C5-C6-N7 -1°; C6-N7-O8-H19 180°; C10-C11-C12-Cl13 110°", "energy_above_the_lowest_kcal_per_mol": 0.84}
{"conformer": "5", "shape": "H14-N1-N2-C3 82°; N1-N2-C3-C4 -24°; C4-C5-C6-N7 2°; C6-N7-O8-H19 180°; C10-C11-C12-Cl13 -110°", "energy_above_the_lowest_kcal_per_mol": 2.06}